## Calculated enthalpies of homolysis (gas phase, 298.15 K, some bonds left out, ±0.5 kcal/mol)

### NCC1NC([N+](=O)[O-])CCC1(CCO)C(N)=O

| bond | radicals formed | enthalpy of homolysis (kcal/mol) |
| --- | --- | --- |
| C-N | [NH2] + [CH2]C1NC([N+](=O)[O-])CCC1(CCO)C(N)=O | 88.4 |
| C-C | [CH2]N + NC(=O)C1(CCO)[CH]NC([N+](=O)[O-])CC1 | 77.5 |
| C-C | NCC1NC([N+](=O)[O-])CC[C]1C(N)=O + [CH2]CO | 88.6 |
| C-C | [CH2]C1(C(N)=O)CCC([N+](=O)[O-])NC1CN + [CH2]O | 88.6 |
| C-O | [CH2]CC1(C(N)=O)CCC([N+](=O)[O-])NC1CN + [OH] | 96.2 |
| C-C | NCC1NC([N+](=O)[O-])CC[C]1CCO + N[C]=O | 88.1 |
| C-N | NCC1NC([N+](=O)[O-])CCC1([C]=O)CCO + [NH2] | 99.3 |
| N-H | [NH]CC1NC([N+](=O)[O-])CCC1(CCO)C(N)=O + [H] | 100.8 |
| C-H | N[CH]C1NC([N+](=O)[O-])CCC1(CCO)C(N)=O + [H] | 93.6 |
| C-H | NC[C]1NC([N+](=O)[O-])CCC1(CCO)C(N)=O + [H] | 89.2 |
| N-H | NCC1[N]C([N+](=O)[O-])CCC1(CCO)C(N)=O + [H] | 104.8 |
| C-H | NCC1NC([N+](=O)[O-])[CH]CC1(CCO)C(N)=O + [H] | 99.9 |
| C-H | NCC1NC([N+](=O)[O-])C[CH]C1(CCO)C(N)=O + [H] | 97.9 |
| C-H | NCC1NC([N+](=O)[O-])CCC1([CH]CO)C(N)=O + [H] | 99.3 |
| C-H | NCC1NC([N+](=O)[O-])CCC1(C[CH]O)C(N)=O + [H] | 91.9 |
| O-H | NCC1NC([N+](=O)[O-])CCC1(CC[O])C(N)=O + [H] | 107.0 |
| N-H | [NH]C(=O)C1(CCO)CCC([N+](=O)[O-])NC1CN + [H] | 112.0 |

### NCC1NCC(F)C1OCCl

| bond | radicals formed | enthalpy of homolysis (kcal/mol) |
| --- | --- | --- |
| C-N | [NH2] + [CH2]C1NCC(F)C1OCCl | 87.7 |
| C-C | [CH2]N + FC1CN[CH]C1OCCl | 74.1 |
| C-F | NCC1NC[CH]C1OCCl + [F] | 111.9 |
| C-O | NCC1[CH]C(F)CN1 + [O]CCl | 85.1 |
| C-O | NCC1NCC(F)C1[O] + [CH2]Cl | 82.0 |
| C-Cl | [CH2]OC1C(F)CNC1CN + [Cl] | 83.6 |
| N-H | [NH]CC1NCC(F)C1OCCl + [H] | 99.0 |
| C-H | N[CH]C1NCC(F)C1OCCl + [H] | 91.3 |
| C-H | NC[C]1NCC(F)C1OCCl + [H] | 90.8 |
| N-H | NCC1[N]CC(F)C1OCCl + [H] | 93.5 |
| C-H | NCC1N[CH]C(F)C1OCCl + [H] | 89.8 |
| C-H | NCC1NC[C](F)C1OCCl + [H] | 99.7 |
| C-H | NCC1NCC(F)[C]1OCCl + [H] | 94.6 |
| C-H | NCC1NCC(F)C1O[CH]Cl + [H] | 97.3 |

### NCC1NCC1NCNO

| bond | radicals formed | enthalpy of homolysis (kcal/mol) |
| --- | --- | --- |
| C-N | [NH2] + [CH2]C1NCC1NCNO | 86.2 |
| C-C | [CH2]N + ONCNC1[CH]NC1 | 79.5 |
| C-N | NCC1[CH]CN1 + [NH]CNO | 87.5 |
| C-N | [NH]C1CNC1CN + [CH2]NO | 79.8 |
| C-N | [CH2]NC1CNC1CN + [NH]O | 65.3 |
| N-O | [NH]CNC1CNC1CN + [OH] | 64.7 |
| N-H | [NH]CC1NCC1NCNO + [H] | 100.0 |
| C-H | N[CH]C1NCC1NCNO + [H] | 89.4 |
| C-H | NC[C]1NCC1NCNO + [H] | 93.7 |
| N-H | NCC1[N]CC1NCNO + [H] | 94.5 |
| C-H | NCC1N[CH]C1NCNO + [H] | 89.5 |
| C-H | NCC1NC[C]1NCNO + [H] | 90.1 |
| N-H | NCC1NCC1[N]CNO + [H] | 95.1 |
| C-H | NCC1NCC1N[CH]NO + [H] | 93.6 |
| N-H | NCC1NCC1NC[N]O + [H] | 81.5 |
| O-H | NCC1NCC1NCN[O] + [H] | 76.9 |

### NCC1NCCCN1

| bond | radicals formed | enthalpy of homolysis (kcal/mol) |
| --- | --- | --- |
| C-N | [NH2] + [CH2]C1NCCCN1 | 87.5 |
| C-C | [CH2]N + [CH]1NCCCN1 | 76.9 |
| N-H | [NH]CC1NCCCN1 + [H] | 99.4 |
| C-H | N[CH]C1NCCCN1 + [H] | 92.3 |
| C-H | NC[C]1NCCCN1 + [H] | 90.9 |
| N-H | NCC1[N]CCCN1 + [H] | 94.8 |
| C-H | NCC1N[CH]CCN1 + [H] | 93.9 |
| C-H | NCC1NC[CH]CN1 + [H] | 100.8 |

### NCC1NCNC2CCC12

| bond | radicals formed | enthalpy of homolysis (kcal/mol) |
| --- | --- | --- |
| C-N | [NH2] + [CH2]C1NCNC2CCC12 | 87.2 |
| C-C | [CH2]N + [CH]1NCNC2CCC12 | 75.9 |
| N-H | [NH]CC1NCNC2CCC12 + [H] | 99.8 |
| C-H | N[CH]C1NCNC2CCC12 + [H] | 93.5 |
| C-H | NC[C]1NCNC2CCC12 + [H] | 88.9 |
| N-H | NCC1[N]CNC2CCC12 + [H] | 96.2 |
| C-H | NCC1N[CH]NC2CCC12 + [H] | 92.8 |
| N-H | NCC1NC[N]C2CCC21 + [H] | 95.7 |
| C-H | NCC1NCN[C]2CCC21 + [H] | 95.7 |
| C-H | NCC1NCNC2[CH]CC21 + [H] | 101.5 |
| C-H | NCC1NCNC2C[CH]C12 + [H] | 101.3 |
| C-H | NCC1NCNC2CC[C]12 + [H] | 101.0 |

### NCC1NCNCC1C=O

| bond | radicals formed | enthalpy of homolysis (kcal/mol) |
| --- | --- | --- |
| C-N | [NH2] + [CH2]C1NCNCC1C=O | 85.9 |
| C-C | [CH2]N + O=CC1[CH]NCNC1 | 76.4 |
| C-C | NCC1[CH]CNCN1 + [CH]=O | 83.7 |
| N-H | [NH]CC1NCNCC1C=O + [H] | 98.3 |
| C-H | N[CH]C1NCNCC1C=O + [H] | 91.4 |
| C-H | NC[C]1NCNCC1C=O + [H] | 92.5 |
| N-H | NCC1[N]CNCC1C=O + [H] | 95.6 |
| C-H | NCC1N[CH]NCC1C=O + [H] | 93.4 |
| N-H | NCC1NC[N]CC1C=O + [H] | 96.1 |
| C-H | NCC1NCN[CH]C1C=O + [H] | 91.0 |
| C-H | NCC1NCNC[C]1C=O + [H] | 88.6 |
| C-H | NCC1NCNCC1[C]=O + [H] | 88.5 |